## Conformers (calculated, gas phase, atoms numbered as in the SMILES, hydrogens last, ±0.1 kcal/mol)

### N#Cc1ccc([C@](O)(C#N)CCCl)cc1

conformer	shape	energy above the lowest (kcal/mol)
1	C5-C6-C7-O8 160°; C6-C7-O8-H18 167°; C6-C7-C11-C12 167°; C7-C11-C12-Cl13 65°	0.00
2	C5-C6-C7-O8 -46°; C6-C7-O8-H18 -58°; C6-C7-C11-C12 61°; C7-C11-C12-Cl13 -180°	1.01
3	C5-C6-C7-O8 143°; C6-C7-O8-H18 -68°; C6-C7-C11-C12 45°; C7-C11-C12-Cl13 66°	1.71
4	C5-C6-C7-O8 139°; C6-C7-O8-H18 176°; C6-C7-C11-C12 61°; C7-C11-C12-Cl13 179°	1.86
5	C5-C6-C7-O8 -19°; C6-C7-O8-H18 144°; C6-C7-C11-C12 -66°; C7-C11-C12-Cl13 -80°	2.24

### N#Cc1ccc([C@](O)(C#N)CO)cc1

conformer	shape	energy above the lowest (kcal/mol)
1	C5-C6-C7-O8 -26°; C6-C7-O8-H17 161°; C6-C7-C11-O12 -173°; C7-C11-O12-H20 -79°; hydrogen bond O8-H···O12 2.20 Å	0.00
2	C5-C6-C7-O8 -25°; C6-C7-O8-H17 164°; C6-C7-C11-O12 -174°; C7-C11-O12-H20 176°; hydrogen bond O8-H···O12 2.15 Å	1.72
3	C5-C6-C7-O8 150°; C6-C7-O8-H17 -70°; C6-C7-C11-O12 180°; C7-C11-O12-H20 57°	1.82
4	C5-C6-C7-O8 -31°; C6-C7-O8-H17 -57°; C6-C7-C11-O12 63°; C7-C11-O12-H20 77°	2.62
5	C5-C6-C7-O8 -33°; C6-C7-O8-H17 -66°; C6-C7-C11-O12 59°; C7-C11-O12-H20 -72°	2.97